Bond strengths of O=C1CCC(S)CC1, computed (isolated molecules, 298.15 K, machine-learned potential, ±0.5 kcal/mol):

bond: radicals formed; bond dissociation enthalpy (kcal/mol)
C-S: O=C1CC[CH]CC1 + [SH]; 74.5
C-H: O=C1[CH]CC(S)CC1 + [H]; 91.7
C-H: O=C1C[CH]C(S)CC1 + [H]; 98.2
C-H: O=C1CC[C](S)CC1 + [H]; 93.4
S-H: O=C1CCC([S])CC1 + [H]; 87.6